## Vibrations, computed (isolated molecules, harmonic)

### C[C@@H]1CS[C@H](C=O)S[C@H]1CO, C7H12O2S2

Frequencies (harmonic, cm-1): 65, 90, 105, 117, 183, 212, 224, 246, 284, 305, 328, 346, 350, 369, 391, 455, 606, 626, 706, 734, 766, 802, 832, 894, 932, 954, 966, 1022, 1028, 1087, 1097, 1111, 1162, 1166, 1198, 1216, 1257, 1267, 1284, 1310, 1352, 1372, 1402, 1407, 1413, 1427, 1465, 1502, 1506, 1529, 1769, 2949, 3021, 3032, 3037, 3061, 3073, 3081, 3098, 3107, 3113, 3133, 3811
Zero-point energy: 116.9 kcal/mol
Entropy at 298.15 K (vibrations below 60 cm^-1 counted as 60): 451.0 J/(mol K)
Rotational constants (GHz): 1.183, 0.690, 0.590

### OCC[C@@H](c1cccc(/C=N/O)c1)c1cnc2ccccc2n1, C18H17N3O2

Frequencies (harmonic, cm-1): 9, 28, 42, 65, 76, 81, 102, 139, 147, 165, 182, 185, 216, 252, 282, 303, 308, 371, 396, 413, 418, 427, 451, 471, 493, 497, 527, 539, 566, 595, 608, 624, 647, 663, 699, 707, 717, 776, 781, 805, 809, 823, 876, 890, 904, 923, 926, 933, 950, 966, 982, 982, 993, 996, 1001, 1005, 1016, 1032, 1053, 1094, 1106, 1121, 1145, 1147, 1181, 1190, 1204, 1229, 1236, 1241, 1262, 1294, 1298, 1311, 1317, 1319, 1344, 1347, 1375, 1388, 1404, 1413, 1444, 1446, 1449, 1473, 1485, 1503, 1515, 1525, 1533, 1603, 1618, 1630, 1652, 1659, 1682, 3017, 3028, 3064, 3084, 3100, 3121, 3170, 3178, 3181, 3188, 3194, 3198, 3207, 3209, 3214, 3719, 3841
Zero-point energy: 201.2 kcal/mol
Entropy at 298.15 K (vibrations below 60 cm^-1 counted as 60): 601.5 J/(mol K)
Rotational constants (GHz): 0.344, 0.159, 0.131

### OCC[C@@H](c1cccc(/C=N\O)c1)c1cnc2ccccc2n1, C18H17N3O2

Frequencies (harmonic, cm-1): 13, 24, 30, 46, 67, 99, 105, 161, 166, 168, 184, 185, 219, 224, 285, 318, 344, 393, 409, 418, 434, 452, 479, 487, 494, 501, 539, 546, 576, 603, 609, 630, 655, 695, 701, 716, 742, 777, 786, 812, 816, 840, 862, 890, 893, 903, 926, 930, 941, 947, 951, 977, 983, 995, 1006, 1006, 1016, 1032, 1054, 1084, 1106, 1127, 1145, 1147, 1185, 1195, 1208, 1229, 1234, 1240, 1254, 1298, 1312, 1318, 1324, 1343, 1351, 1365, 1376, 1388, 1397, 1404, 1413, 1444, 1446, 1464, 1485, 1503, 1515, 1527, 1533, 1602, 1618, 1626, 1652, 1659, 1691, 3018, 3028, 3060, 3084, 3101, 3161, 3169, 3171, 3186, 3188, 3196, 3197, 3207, 3214, 3268, 3719, 3841
Zero-point energy: 201.7 kcal/mol
Entropy at 298.15 K (vibrations below 60 cm^-1 counted as 60): 596.1 J/(mol K)
Rotational constants (GHz): 0.519, 0.126, 0.113

### C#C[C@@H]1CC[C@@]1(/C=N/O)O/C(=N\O)n1cc(C)c(N(N)CCO)c1, C15H21N5O4

Frequencies (harmonic, cm-1): 20, 24, 30, 58, 62, 68, 86, 96, 106, 128, 139, 148, 160, 164, 176, 217, 220, 223, 237, 242, 270, 293, 302, 307, 326, 363, 380, 390, 392, 409, 418, 430, 460, 469, 494, 504, 536, 570, 589, 607, 620, 644, 647, 672, 679, 692, 737, 754, 755, 774, 798, 804, 842, 881, 920, 926, 931, 944, 967, 973, 985, 993, 1010, 1026, 1037, 1051, 1064, 1082, 1108, 1112, 1113, 1122, 1140, 1183, 1210, 1227, 1234, 1238, 1251, 1257, 1269, 1279, 1294, 1296, 1316, 1339, 1362, 1366, 1387, 1392, 1403, 1415, 1424, 1451, 1474, 1477, 1482, 1491, 1492, 1505, 1508, 1511, 1575, 1634, 1659, 1705, 1722, 2166, 2974, 3013, 3029, 3076, 3084, 3091, 3092, 3093, 3096, 3126, 3138, 3158, 3172, 3275, 3298, 3405, 3447, 3558, 3699, 3841, 3842
Zero-point energy: 227.9 kcal/mol
Entropy at 298.15 K (vibrations below 60 cm^-1 counted as 60): 694.0 J/(mol K)
Rotational constants (GHz): 0.323, 0.173, 0.132